Calculated deprotonation enthalpies (isolated molecules, 298.15 K, ±3 kJ/mol)

O=[N+]([O-])c1ccc(C=C(O)CC2CO2)cc1:

| ion formed | atom | deprotonation enthalpy (kJ/mol) |
| --- | --- | --- |
| O=[N+]([O-])c1ccc(C=C([O-])CC2CO2)cc1 | O | 1359 |

O=[N+]([O-])c1ccc(CC(O)=CCO)cc1:

| ion formed | atom | deprotonation enthalpy (kJ/mol) |
| --- | --- | --- |
| O=[N+]([O-])c1ccc(CC([O-])=CCO)cc1 | O | 1404 |

OB(O)C=C(O)CB(O)O:

| ion formed | atom | deprotonation enthalpy (kJ/mol) |
| --- | --- | --- |
| [O-]C(=CB(O)O)CB(O)O | O | 1367 |
| [O-]B(O)CC(O)=CB(O)O | O | 1423 |
| [O-]B(O)C=C(O)CB(O)O | O | 1462 |